Computed bond dissociation enthalpy by substituent (isolated molecules, 298.15 K, from a machine-learned potential, ±0.6 kcal/mol):

substituent	molecule	product	bond dissociation enthalpy (kcal/mol)
dimethylamino	CN(C)c1ccc(-c2ccccc2)s1	CN(C)c1c[c]c(-c2ccccc2)s1 + [H]	114.3
acetoxy	CC(=O)Oc1ccc(-c2ccccc2)s1	CC(=O)Oc1c[c]c(-c2ccccc2)s1 + [H]	114.7
H	c1ccc(-c2cccs2)cc1	[c]1ccsc1-c1ccccc1 + [H]	114.8
aminomethyl	NCc1ccc(-c2ccccc2)s1	NCc1c[c]c(-c2ccccc2)s1 + [H]	114.8
nitro	O=[N+]([O-])c1ccc(-c2ccccc2)s1	O=[N+]([O-])c1c[c]c(-c2ccccc2)s1 + [H]	115.7